Conformers of C=CC[C@@H](C#N)Cc1ccc(F)cc1 (computed, isolated molecules, atoms numbered as in the SMILES, hydrogens last, ±0.4 kJ/mol)

conformer: shape | energy above the lowest (kJ/mol)
1: C1-C2-C3-C4 -125°; C2-C3-C4-C5 -61°; C3-C4-C7-C8 62°; C4-C7-C8-C9 70° | 0.0
2: C1-C2-C3-C4 127°; C2-C3-C4-C5 170°; C3-C4-C7-C8 -58°; C4-C7-C8-C9 103° | 0.9
3: C1-C2-C3-C4 118°; C2-C3-C4-C5 60°; C3-C4-C7-C8 -58°; C4-C7-C8-C9 -82° | 2.1
4: C1-C2-C3-C4 117°; C2-C3-C4-C5 61°; C3-C4-C7-C8 64°; C4-C7-C8-C9 72° | 2.2
5: C1-C2-C3-C4 119°; C2-C3-C4-C5 170°; C3-C4-C7-C8 172°; C4-C7-C8-C9 -89° | 2.2